Computed enthalpies of isomers of C9H18OSi (gas phase, 298.15 K, machine-learned potential, ±0.2 kcal/mol):

isomer	enthalpy above the lowest of these (kcal/mol)
C=C(C)C/C(O)=C/[Si](C)(C)C	0.0
C=C(C)C/C(O)=C\[Si](C)(C)C	1.3